# Isomers, computed (isolated molecules, 298.15 K, machine-learned potential, ±0.2 kcal/mol)

## C9H17N5O4S3

isomer	relative enthalpy (kcal/mol)
CCS(=O)(=O)[C@]1(N)CCS[C@@]1(Cc1nnn[nH]1)S(C)(=O)=O	0.0
CCS(=O)(=O)[C@]1(N)CCS[C@]1(Cc1nnn[nH]1)S(C)(=O)=O	2.2

## C7H7BN2O3S

isomer	relative enthalpy (kcal/mol)
OB(O)[C@H]1C[C@H](C#Cc2nnco2)S1	0.6
OB(O)[C@H]1C[C@@H](C#Cc2nnco2)S1	0.0

## C2H5N3O2

isomer	relative enthalpy (kcal/mol)
C/N=N/C[N+](=O)[O-]	0.0
C/N=N\C[N+](=O)[O-]	8.9

## C5H9NO2

isomer	relative enthalpy (kcal/mol)
C/C=C/[C@H](O)C(N)=O	0.0
C/C=C\[C@H](O)C(N)=O	1.6